Reaction thermochemistry, calculated (gas phase, 298.15 K, ±2 to 6 kJ/mol)

reaction: type; heat of reaction (kJ/mol)
- CNc1cncc(P(C)C)c1 + ClCl = CNc1cc(P(C)C)cnc1Cl + Cl: chlorination of the aromatic ring; -138
- CNc1cncc(P(C)C)c1 + ClCl = CP(C)c1cncc(NCCl)c1 + Cl: chlorination of a saturated carbon; -134
- CNc1cncc(P(C)C)c1 + O[N+](=O)[O-] = CNc1cncc(P(C)C)c1[N+](=O)[O-] + O: nitration of the aromatic ring with nitric acid; -118
- CNc1cncc(P(C)C)c1 + ClCl = CNc1cncc(P(C)CCl)c1 + Cl: chlorination of a saturated carbon; -112
- CNc1cncc(SC)n1 + ClCl = CNc1nc(SC)cnc1Cl + Cl: chlorination of the aromatic ring; -134
- CNc1cncc(SC)n1 + ClCl = CNc1cncc(SCCl)n1 + Cl: chlorination of a saturated carbon; -111
- CNc1cncc(SC)n1 + O[N+](=O)[O-] = CNc1cnc([N+](=O)[O-])c(SC)n1 + O: nitration of the aromatic ring with nitric acid; -118
- CNc1cncc(SC)n1 + ClCl = CSc1cncc(NCCl)n1 + Cl: chlorination of a saturated carbon; -132
- CNc1cnccn1 + ClCl = CNc1cncc(Cl)n1 + Cl: chlorination of the aromatic ring; -128
- CNc1cnccn1 + ClCl = ClCNc1cnccn1 + Cl: chlorination of a saturated carbon; -130
- CNc1cnccn1 + ClCl = CNc1nccnc1Cl + Cl: chlorination of the aromatic ring; -136
- CNc1cnccn1 + O[N+](=O)[O-] = CNc1cnc([N+](=O)[O-])cn1 + O: nitration of the aromatic ring with nitric acid; -121
- CNc1cncnc1 + O[N+](=O)[O-] = CNc1cncnc1[N+](=O)[O-] + O: nitration of the aromatic ring with nitric acid; -125
- CNc1cncnc1 + ClCl = CNc1cnc(Cl)nc1 + Cl: chlorination of the aromatic ring; -123
- CNc1cncnc1 + ClCl = CNc1cncnc1Cl + Cl: chlorination of the aromatic ring; -137
- CNc1cncnc1 + ClCl = ClCNc1cncnc1 + Cl: chlorination of a saturated carbon; -131
- CNc1cncnc1C#Cc1ccccc1CNc1cc(C)c[nH]1 + ClCl = CNc1cnc(Cl)nc1C#Cc1ccccc1CNc1cc(C)c[nH]1 + Cl: chlorination of the aromatic ring; -124
- CNc1cncnc1C#Cc1ccccc1CNc1cc(C)c[nH]1 + [H][H] = CNc1cncnc1C=Cc1ccccc1CNc1cc(C)c[nH]1: hydrogenation of the C#C bond to C=C; -146
- CNc1cncnc1C#Cc1ccccc1CNc1cc(C)c[nH]1 + O[N+](=O)[O-] = CNc1cncnc1C#Cc1cc([N+](=O)[O-])ccc1CNc1cc(C)c[nH]1 + O: nitration of the aromatic ring with nitric acid; -117
- CNc1cncnc1CC(O)C=O + O[N+](=O)[O-] = CNc1cnc([N+](=O)[O-])nc1CC(O)C=O + O: nitration of the aromatic ring with nitric acid; -115
- CNc1cncnc1CC(O)C=O + OO = CNc1cncnc1CC(O)C(=O)O + O: oxidation of the C(=O)-H group with hydrogen peroxide; -367
- CNc1cncnc1CC(O)C=O + CN = CN=CC(O)Cc1ncncc1NC + O: imine formation with methylamine; -33
- CNc1cncnc1CC(O)C=O + [H][H] = CNc1cncnc1CC(O)CO: hydrogenation of the C=O bond; -81
- CNc1cncnc1N(C(=O)Nc1nncnc1OC)C(F)F + O = CNc1cncnc1NC(F)F + COc1ncnnc1NC(=O)O: hydrolysis of the C(=O)-N bond; -39
- CNc1cncnc1N(C(=O)Nc1nncnc1OC)C(F)F + ClCl = CNc1cncnc1N(C(=O)Nc1nncnc1OCCl)C(F)F + Cl: chlorination of a saturated carbon; -117
- CNc1cncnc1N(C(=O)Nc1nncnc1OC)C(F)F + O = CNc1cncnc1N(C(=O)O)C(F)F + COc1ncnnc1N: hydrolysis of the C(=O)-N bond; -7
- CNc1cncnc1N(C(=O)Nc1nncnc1OC)C(F)F + ClCl = COc1ncnnc1NC(=O)N(c1ncncc1NCCl)C(F)F + Cl: chlorination of a saturated carbon; -127
- CNc1cncnc1OCN1CCC(Cl)CC1 + O = CNc1cncnc1OCN1CCC(O)CC1 + Cl: exchange of chlorine for hydroxyl; 24
- CNc1cncnc1OCN1CCC(Cl)CC1 + ClCl = CNc1cncnc1OCN1CCC(Cl)CC1Cl + Cl: chlorination of a saturated carbon; -128
- CNc1cncnc1OCN1CCC(Cl)CC1 + ClCl = CNc1c(Cl)ncnc1OCN1CCC(Cl)CC1 + Cl: chlorination of the aromatic ring; -115
- CNc1cncnc1OCN1CCC(Cl)CC1 + O[N+](=O)[O-] = CNc1c(OCN2CCC(Cl)CC2)ncnc1[N+](=O)[O-] + O: nitration of the aromatic ring with nitric acid; -109
- CNc1cnn[nH]1 + O[N+](=O)[O-] = CNc1[nH]nnc1[N+](=O)[O-] + O: nitration of the aromatic ring with nitric acid; -129
- CNc1cnn[nH]1 + ClCl = CNc1[nH]nnc1Cl + Cl: chlorination of the aromatic ring; -111
- CNc1cnn[nH]1 + ClCl = ClCNc1cnn[nH]1 + Cl: chlorination of a saturated carbon; -132
- CNc1cnnc(C#N)c1C(=O)Nc1conn1 + ClCl = N#Cc1nncc(NCCl)c1C(=O)Nc1conn1 + Cl: chlorination of a saturated carbon; -119
- CNc1cnnc(C#N)c1C(=O)Nc1conn1 + ClCl = CNc1cnnc(C#N)c1C(=O)Nc1nnoc1Cl + Cl: chlorination of the aromatic ring; -89
- CNc1cnnc(C#N)c1C(=O)Nc1conn1 + C = C#N + CNc1cnnc(C)c1C(=O)Nc1conn1: exchange of groups with methane; 16
- CNc1cnnc(C#N)c1C(=O)Nc1conn1 + O[N+](=O)[O-] = CNc1cnnc(C#N)c1C(=O)Nc1nnoc1[N+](=O)[O-] + O: nitration of the aromatic ring with nitric acid; -60
- CNc1cnnc(C(=O)OCNC(=O)c2cccs2)c1CN + O[N+](=O)[O-] = CNc1cnnc(C(=O)OCNC(=O)c2ccc([N+](=O)[O-])s2)c1CN + O: nitration of the aromatic ring with nitric acid; -97
- CNc1cnnc(C(=O)OCNC(=O)c2cccs2)c1CN + O = CNc1cnnc(C(=O)O)c1CN + O=C(NCO)c1cccs1: hydrolysis of the C(=O)-O bond; 11
- CNc1cnnc(C(=O)OCNC(=O)c2cccs2)c1CN + O = CNc1cnnc(C(=O)OCN)c1CN + O=C(O)c1cccs1: hydrolysis of the C(=O)-N bond; 23
- CNc1cnnc(C(=O)OCNC(=O)c2cccs2)c1CN + ClCl = CNc1cnnc(C(=O)OCNC(=O)c2ccc(Cl)s2)c1CN + Cl: chlorination of the aromatic ring; -105
- CNc1cnnn1C#N + ClCl = N#Cn1nncc1NCCl + Cl: chlorination of a saturated carbon; -123
- CNc1cnnn1C#N + ClCl = CNc1c(Cl)nnn1C#N + Cl: chlorination of the aromatic ring; -99
- CNc1cnnn1C#N + O[N+](=O)[O-] = CNc1c([N+](=O)[O-])nnn1C#N + O: nitration of the aromatic ring with nitric acid; -110
- CNc1cnnn1C#N + O = CNc1cnnn1C(N)=O: addition of water to the C≡N bond; -175